Computed enthalpies of isomers (isolated molecules, 298.15 K):

C6H7F3OS (±0.9 kJ/mol)

isomer	ΔH relative to the lowest isomer listed (kJ/mol)
CSCC(=O)/C=C/C(F)(F)F	0
CSCC(=O)/C=C\C(F)(F)F	20

C8H15BO3 (±0.9 kJ/mol)

isomer	ΔH relative to the lowest isomer listed (kJ/mol)
OB(O)[C@H]1CC[C@@H]([C@@H]2CO2)CC1	1
OB(O)[C@H]1CC[C@H]([C@@H]2CO2)CC1	0

C12H10N6O4 (±4 kJ/mol)

isomer	ΔH relative to the lowest isomer listed (kJ/mol)
CC(=O)Nc1ncc(NC(=O)Nc2cnoc2)c2oncc12	0
NNc1ccc(OCc2cc3nocc3nn2)cc1[N+](=O)[O-]	510
C#Cc1onnc1/C=N/c1ncc([C@@H](O)NC(C)=O)nc1O	148

C9H12N4O3S (±3 kJ/mol)

isomer	ΔH relative to the lowest isomer listed (kJ/mol)
CCS(=O)(=O)c1[nH]cc(C)c1Cc1nnon1	194
CC(=O)NCC(=O)Nc1cscc1N/C=N\O	0
O=C(Cc1c[nH]nn1)[C@@H]1CCCS[C@@H]1[N+](=O)[O-]	271
CN(c1ccnnn1)[C@@]1(C(=O)O)CCSCO1	126
CS(=O)(=O)c1ncc2c(n1)[C@@](N)(/C=N/O)CC2	140

C17H21N5OS (±1.4 kJ/mol)

isomer	ΔH relative to the lowest isomer listed (kJ/mol)
CSc1ccnc(NC(=O)[C@@H]2Cc3nccnc3[C@@H]2C(C)(C)C)n1	25
CSc1ccnc(NC(=O)[C@@H]2Cc3nccnc3[C@H]2C(C)(C)C)n1	0

C11H22N6O2 (±1.2 kJ/mol)

isomer	ΔH relative to the lowest isomer listed (kJ/mol)
CC[C@@H]1[C@@H](/C=N\C(=N/O)[C@H]2CNCN2)NC[C@H]1NO	0
CC[C@@H]1[C@@H](/C=N\C(=N\O)[C@@H]2CNCN2)NC[C@H]1NO	16
CC[C@@H]1[C@@H](NO)CN[C@@H]1/C=N\C(=N\O)[C@H]1CNCN1	22
CC[C@@H]1[C@@H](/C=N/C(=N\O)[C@H]2CNCN2)NC[C@H]1NO	1

C11H20N2O (±1 kJ/mol)

isomer	ΔH relative to the lowest isomer listed (kJ/mol)
O[C@@H]1NCC[C@H]1/C=N/C1CCCCC1	19
O[C@@H]1NCC[C@@H]1/C=N\C1CCCCC1	32
O[C@@H]1NCC[C@@H]1/C=N/C1CCCCC1	0
O[C@@H]1NCC[C@H]1/C=N\C1CCCCC1	27

C7H7N5O4S2 (±3 kJ/mol)

isomer	ΔH relative to the lowest isomer listed (kJ/mol)
CS(=O)(=O)c1nnc2cncc(S(N)(=O)=O)c2n1	138
COC(=O)c1cc(NS(=O)(=O)c2ncn[nH]2)ns1	0